Calculated conformers of C/C=C\C(=O)CCC(=O)O (gas phase, atoms numbered as in the SMILES, hydrogens last, ±0.1 kcal/mol)

conformer,shape,ΔE (kcal/mol)
1,C2-C3-C4-O5 -16°; C3-C4-C6-C7 -174°; C4-C6-C7-C8 68°; C6-C7-C8-O9 17°; C7-C8-O10-H20 -179°,0.00
2,C2-C3-C4-O5 -14°; C3-C4-C6-C7 -180°; C4-C6-C7-C8 180°; C6-C7-C8-O9 2°; C7-C8-O10-H20 -180°,0.73
3,C2-C3-C4-O5 -12°; C3-C4-C6-C7 180°; C4-C6-C7-C8 -61°; C6-C7-C8-O9 153°; C7-C8-O10-H20 -179°,1.46
4,C2-C3-C4-O5 -16°; C3-C4-C6-C7 171°; C4-C6-C7-C8 78°; C6-C7-C8-O9 110°; C7-C8-O10-H20 4°; hydrogen bond O10-H···O5 1.80 Å,1.60
5,C2-C3-C4-O5 -11°; C3-C4-C6-C7 -172°; C4-C6-C7-C8 -79°; C6-C7-C8-O9 -110°; C7-C8-O10-H20 -3°; hydrogen bond O10-H···O5 1.81 Å,1.63